Effects of one substituent (calculated, isolated molecules, 298.15 K, from a machine-learned potential, ±0.5 kcal/mol):

Bond dissociation enthalpy

substituent	molecule	product	bond dissociation enthalpy (kcal/mol)
cyano	N#CCc1cccc(C=[N+]=[N-])c1	N#CCc1[c]c(C=[N+]=[N-])ccc1 + [H]	112.6
ethyl	CCCc1cccc(C=[N+]=[N-])c1	CCCc1[c]c(C=[N+]=[N-])ccc1 + [H]	112.9
H	Cc1cccc(C=[N+]=[N-])c1	Cc1[c]c(C=[N+]=[N-])ccc1 + [H]	112.9
methoxy	COCc1cccc(C=[N+]=[N-])c1	COCc1[c]c(C=[N+]=[N-])ccc1 + [H]	113.1
methylsulfonyl	CS(=O)(=O)Cc1cccc(C=[N+]=[N-])c1	CS(=O)(=O)Cc1[c]c(C=[N+]=[N-])ccc1 + [H]	113.5

Deprotonation enthalpy

substituent	molecule	product	deprotonation enthalpy (kcal/mol)
nitro	O=[N+]([O-])c1ccc(Cc2ccccc2)[nH]1	O=[N+]([O-])c1ccc(Cc2ccccc2)[n-]1	334.1
carbamoyl	NC(=O)c1ccc(Cc2ccccc2)[nH]1	NC(=O)c1ccc(Cc2ccccc2)[n-]1	341.8
bromo	Brc1ccc(Cc2ccccc2)[nH]1	Brc1ccc(Cc2ccccc2)[n-]1	343.0
ethynyl	C#Cc1ccc(Cc2ccccc2)[nH]1	C#Cc1ccc(Cc2ccccc2)[n-]1	346.6
vinyl	C=Cc1ccc(Cc2ccccc2)[nH]1	C=Cc1ccc(Cc2ccccc2)[n-]1	349.7

substituent	molecule	product	deprotonation enthalpy (kcal/mol)
nitro	O=[N+]([O-])CNc1cccc(S)c1	O=[N+]([O-])C[N-]c1cccc(S)c1	345.3
acetyl	CC(=O)CNc1cccc(S)c1	CC(=O)C[N-]c1cccc(S)c1	352.8
formyl	O=CCNc1cccc(S)c1	O=CC[N-]c1cccc(S)c1	352.9
benzyl	Sc1cccc(NCCc2ccccc2)c1	Sc1cccc([N-]CCc2ccccc2)c1	357.5
H	CNc1cccc(S)c1	C[N-]c1cccc(S)c1	360.2